Bonds broken and formed (computed, isolated molecules, 298.15 K, bond dissociation enthalpies in kJ/mol, ±2 kJ/mol):

CC(=O)NCCC(C)C(C)(C)C + CCl -> CCNC(C)=O + CC(CCl)C(C)(C)C: ΔH -7.5 kJ/mol
  broken: C-C in CC(=O)NCCC(C)C(C)(C)C 345.5, C-Cl in CCl 349.7
  formed: C-C in CCNC(C)=O 349.8, C-Cl in CC(CCl)C(C)(C)C 352.9